Conformers, calculated (isolated molecules, atoms numbered as in the SMILES, hydrogens last, machine-learned potential, ±0.1 kcal/mol)

**C=C[C@H](N/C=C/CC(=O)O)c1ccccc1**

conformer: shape | energy above the lowest (kcal/mol)
1: C1-C2-C3-N4 5°; C2-C3-N4-C5 85°; C3-N4-C5-C6 -19°; C5-C6-C7-C8 -124°; C6-C7-C8-O9 -7° | 0.00
2: C1-C2-C3-N4 -118°; C2-C3-N4-C5 175°; C3-N4-C5-C6 -143°; C5-C6-C7-C8 -127°; C6-C7-C8-O9 -10° | 0.91
3: C1-C2-C3-N4 -131°; C2-C3-N4-C5 79°; C3-N4-C5-C6 -13°; C5-C6-C7-C8 123°; C6-C7-C8-O9 12° | 1.23
4: C1-C2-C3-N4 -119°; C2-C3-N4-C5 176°; C3-N4-C5-C6 -144°; C5-C6-C7-C8 109°; C6-C7-C8-O9 -114° | 1.27
5: C1-C2-C3-N4 -120°; C2-C3-N4-C5 -59°; C3-N4-C5-C6 -20°; C5-C6-C7-C8 -120°; C6-C7-C8-O9 0° | 1.83

**C=C[C@H](N/C=C\CC(=O)O)c1ccccc1**

1: C1-C2-C3-N4 7°; C2-C3-N4-C5 179°; C3-N4-C5-C6 -166°; C5-C6-C7-C8 72°; C6-C7-C8-O9 -83°; hydrogen bond N4-H···O9 2.09 Å | 0.00
2: C1-C2-C3-N4 128°; C2-C3-N4-C5 -49°; C3-N4-C5-C6 -167°; C5-C6-C7-C8 71°; C6-C7-C8-O9 -84°; hydrogen bond N4-H···O9 2.11 Å | 0.51
3: C1-C2-C3-N4 -7°; C2-C3-N4-C5 -75°; C3-N4-C5-C6 -160°; C5-C6-C7-C8 70°; C6-C7-C8-O9 -86°; hydrogen bond N4-H···O9 2.10 Å | 0.69
4: C1-C2-C3-N4 -116°; C2-C3-N4-C5 -66°; C3-N4-C5-C6 163°; C5-C6-C7-C8 -71°; C6-C7-C8-O9 85°; hydrogen bond N4-H···O9 2.10 Å | 0.74

**O=C(Nc1ccccc1)c1nc2cccc(C(F)(F)F)c2o1**

1: O1-C2-N3-C4 0°; C2-N3-C4-C5 180°; O1-C2-C10-N11 180°; C15-C16-C17-F18 -120° | 0.00
2: O1-C2-N3-C4 0°; C2-N3-C4-C5 -180°; O1-C2-C10-N11 0°; C15-C16-C17-F18 -1° | 2.61

**C=C(C)[C@](N)(C#N)Cc1ccc(F)cc1**

1: C1-C2-C4-N5 -14°; C2-C4-N5-H21 -62°; C2-C4-C8-C9 -177°; C4-C8-C9-C10 -84° | 0.00
2: C1-C2-C4-N5 132°; C2-C4-N5-H21 -62°; C2-C4-C8-C9 60°; C4-C8-C9-C10 -92° | 0.77
3: C1-C2-C4-N5 -126°; C2-C4-N5-H21 -178°; C2-C4-C8-C9 -177°; C4-C8-C9-C10 -85° | 1.71
4: C1-C2-C4-N5 -16°; C2-C4-N5-H21 -173°; C2-C4-C8-C9 -52°; C4-C8-C9-C10 103° | 1.77
5: C1-C2-C4-N5 -11°; C2-C4-N5-H21 63°; C2-C4-C8-C9 -67°; C4-C8-C9-C10 -92° | 1.99

**CNc1cc(C(C)(C)C)c2cnc(/C=N\O)nc2c1**

1: C1-N2-C3-C4 171°; C4-C5-C6-C7 119°; N12-C13-C14-N15 180°; C14-N15-O16-H36 0°; hydrogen bond O16-H···N17 1.74 Å | 0.00
2: C1-N2-C3-C4 -171°; C4-C5-C6-C7 0°; N12-C13-C14-N15 1°; C14-N15-O16-H36 0°; hydrogen bond O16-H···N12 1.76 Å | 0.68
3: C1-N2-C3-C4 16°; C4-C5-C6-C7 -118°; N12-C13-C14-N15 -180°; C14-N15-O16-H36 0°; hydrogen bond O16-H···N17 1.74 Å | 1.49
4: C1-N2-C3-C4 -17°; C4-C5-C6-C7 -118°; N12-C13-C14-N15 0°; C14-N15-O16-H36 0°; hydrogen bond O16-H···N12 1.76 Å | 2.21

**O=C[C@]12CCC[C@H](C(=O)N[C@@H]3CCCCN3)[C@]1(O)NCO2**

1: O1-C2-C3-C4 -135°; C6-C7-C8-O9 21°; C7-C8-N10-C11 176°; C8-N10-C11-C12 -166°; C7-C17-O18-H41 43°; C2 on C3 axial; O21 on C3 equatorial; C8 on C7 axial; O18 on C17 axial; N19 on C17 equatorial; N10 on C11 axial; hydrogen bond N10-H···N19 1.98 Å | 0.00
2: O1-C2-C3-C4 -174°; C6-C7-C8-O9 -19°; C7-C8-N10-C11 174°; C8-N10-C11-C12 -170°; C7-C17-O18-H41 165°; hydrogen bond N19-H···O1 2.21 Å | 4.07
3: O1-C2-C3-C4 -136°; C6-C7-C8-O9 -80°; C7-C8-N10-C11 12°; C8-N10-C11-C12 -157°; C7-C17-O18-H41 165°; hydrogen bond O18-H···O21 2.19 Å; hydrogen bond N19-H···O9 2.17 Å | 5.08
4: O1-C2-C3-C4 -165°; C6-C7-C8-O9 -37°; C7-C8-N10-C11 -10°; C8-N10-C11-C12 -174°; C7-C17-O18-H41 -62°; hydrogen bond O18-H···N16 2.12 Å; hydrogen bond N19-H···O1 2.28 Å | 5.37
5: O1-C2-C3-C4 -162°; C6-C7-C8-O9 -14°; C7-C8-N10-C11 -176°; C8-N10-C11-C12 -68°; C7-C17-O18-H41 -96° | 5.77